## Computed geometry (gas phase, Å, at the energy minimum)

### F/C=C/C=C/C=C\c1ccccc1, C12H11F

Rotational constants (GHz): 1.858, 0.272, 0.245

24
F/C=C/C=C/C=C\c1ccccc1 C12H11F
C 1.5698 3.3254 -1.1610
H -2.4583 1.5138 0.7840
C -1.5610 0.9597 0.5340
C 0.2374 3.5805 -1.4695
H 1.2244 -3.2771 -0.2848
C 0.2658 -4.8892 0.6241
C -0.7683 2.8102 -0.9020
H 0.2922 -0.9674 -0.2050
H -0.5383 -5.3303 1.1950
C -0.4644 1.7558 -0.0339
H -2.4697 -0.7948 1.1940
H 1.1293 0.7537 1.0003
H -1.4730 -2.9899 1.2616
H -0.0178 4.3812 -2.1493
C 0.8775 1.5252 0.2863
H 2.9154 2.1127 -0.0095
C -1.5790 -0.3723 0.7421
H -1.8041 3.0135 -1.1406
C -0.6266 -2.6311 0.6845
C 1.8846 2.3019 -0.2743
C -0.5525 -1.3219 0.3728
F 1.1939 -5.7833 0.2570
C 0.3693 -3.6027 0.2937
H 2.3534 3.9266 -1.5995

### F/C=C/C=C\C=C/c1ccccc1, C12H11F

Rotational constants (GHz): 3.002, 0.251, 0.237

24
F/C=C/C=C\C=C/c1ccccc1 C12H11F
C 1.9406 3.0431 -1.6456
C 1.0250 0.8720 -1.0691
H 0.8592 -2.2829 0.3472
C -1.2960 -3.0016 1.8752
H -0.7349 0.2851 1.0241
H -1.4392 3.0840 -1.8353
C -1.3554 -1.5580 1.7766
C 0.5431 -1.2583 0.1984
H 2.1294 -0.9928 -1.1241
H 3.1205 1.3287 -1.1296
C 2.1210 1.7174 -1.2748
H -1.1145 0.7295 -1.1896
C -0.2588 1.3827 -1.2875
C 0.6571 3.5451 -1.8367
H -2.1161 -1.0695 2.3740
C -2.1204 -3.6732 2.6777
H 2.8001 3.6826 -1.7886
C -0.4400 2.7082 -1.6647
H 0.5143 4.5753 -2.1301
H -2.8803 -3.2382 3.3103
F -2.0727 -5.0089 2.7690
C 1.2626 -0.5231 -0.6737
C -0.5606 -0.7823 1.0081
H -0.5838 -3.5648 1.2887

### CC(C)(C)N1CC[C@@H](O)CC1=O, C9H17NO2

Rotational constants (GHz): 1.557, 0.718, 0.614

29
CC(C)(C)N1CC[C@@H](O)CC1=O C9H17NO2
H -2.0663 -2.8859 0.8868
H 1.9271 -0.7449 -0.3316
H -2.7997 -1.4280 -0.8593
H 2.2737 2.4133 1.0001
N 0.0453 0.1455 -0.2286
H -0.9272 2.7144 -0.6463
C -1.2852 -0.0145 -0.5060
H 0.5379 3.5228 -0.0685
H 0.9337 -1.3040 1.0093
O -2.1174 0.8693 -0.3561
H 1.1312 -3.0721 -0.5735
C 0.9177 -1.0221 -0.0466
C -1.7438 -1.3319 -1.1102
H -1.2366 -3.4154 -1.2676
H 0.0892 0.7359 2.4158
C 0.5135 -2.2263 -0.8741
C 0.4838 1.4304 0.4046
H -1.2531 1.6350 1.6848
H 0.6136 2.4688 -1.4834
H 0.6910 -2.0354 -1.9335
C -0.9484 -2.5415 -0.6765
H 2.5249 1.3222 -0.3574
H -1.6829 -1.2273 -2.1960
C -0.1724 1.5812 1.7772
H 2.3467 0.6820 1.2886
O -1.1264 -2.8135 0.7098
H 0.1868 2.4920 2.2572
C 0.1422 2.6078 -0.5098
C 2.0008 1.4422 0.5908